**Computed deprotonation enthalpies (gas phase, 298.15 K, ±0.02 eV)**

C=CC1CCN(C(C)C)C(=O)C1

{"ion_formed": "C=CC1[CH-]C(=O)N(C(C)C)CC1", "atom": "C", "deprotonation_enthalpy_ev": 16.122}

C=CC1CCN(C(N)=O)C(=O)C1

{"ion_formed": "C=CC1[CH-]C(=O)N(C(N)=O)CC1", "atom": "C", "deprotonation_enthalpy_ev": 15.383}
{"ion_formed": "C=CC1CCN(C([NH-])=O)C(=O)C1", "atom": "N", "deprotonation_enthalpy_ev": 15.640}

C=CC1CCN(C=C)C(=O)C1

{"ion_formed": "C=CC1[CH-]C(=O)N(C=C)CC1", "atom": "C", "deprotonation_enthalpy_ev": 15.776}

C=CC1CCN(C=O)C(=O)C1

{"ion_formed": "C=CC1[CH-]C(=O)N(C=O)CC1", "atom": "C", "deprotonation_enthalpy_ev": 15.328}

C=CC1CCN(CN)C(=O)C1

{"ion_formed": "C=CC1[CH-]C(=O)N(CN)CC1", "atom": "C", "deprotonation_enthalpy_ev": 16.146}
{"ion_formed": "C=CC1CCN(C[NH-])C(=O)C1", "atom": "N", "deprotonation_enthalpy_ev": 16.570}

C=CC1CCN(Cc2ccccc2)C(=O)C1

{"ion_formed": "C=CC1[CH-]C(=O)N(Cc2ccccc2)CC1", "atom": "C", "deprotonation_enthalpy_ev": 15.982}

C=CC1CCN(Cl)C(=O)C1

{"ion_formed": "C=CC1[CH-]C(=O)N(Cl)CC1", "atom": "C", "deprotonation_enthalpy_ev": 15.729}

C=CC1CCN(F)C(=O)C1

{"ion_formed": "C=CC1[CH-]C(=O)N(F)CC1", "atom": "C", "deprotonation_enthalpy_ev": 15.732}